Bonds broken and formed, calculated (gas phase, 298.15 K, bond dissociation enthalpies in kcal/mol, machine-learned potential, ±0.4 kcal/mol)

C#Cc1ccc(O)cn1 + [H][H] (hydrogen) -> Oc1cccnc1 (3-hydroxypyridine) + C#C (acetylene): ΔH -3.3 kcal/mol
  broken: C-C in C#Cc1ccc(O)cn1 134.3, H-H in [H][H] (hydrogen) 104.1
  formed: C-H in Oc1cccnc1 (3-hydroxypyridine) 108.5, C-H in C#C (acetylene) 133.2

[N-]=[N+]=CC1CO1 + N (ammonia) -> [N-]=[N+]=CN + C1CO1 (ethylene oxide): ΔH 15.4 kcal/mol
  broken: C-C in [N-]=[N+]=CC1CO1 92.8, N-H in N (ammonia) 107.2
  formed: C-N in [N-]=[N+]=CN 80.7, C-H in C1CO1 (ethylene oxide) 103.9

FC1CCO1 + C (methane) -> CC1CCO1 + F (hydrogen fluoride): ΔH -1.5 kcal/mol
  broken: C-F in FC1CCO1 118.7, C-H in C (methane) 104.7
  formed: C-C in CC1CCO1 88.6, F-H in F (hydrogen fluoride) 136.3